Relaxed molecules, calculated positions (Å). Atoms in the order of the SMILES, hydrogens last

22
C10H10O2
C 1.23 -0.97 -3.31
C 2.20 -0.73 -2.34
C 1.83 -0.21 -1.10
C 0.49 0.06 -0.82
C 0.12 0.57 0.52
O -1.16 1.20 0.65
C -0.96 -0.04 1.31
C -0.93 0.00 2.80
C -1.58 1.08 3.54
O -0.16 1.03 3.39
C -0.48 -0.18 -1.80
C -0.11 -0.69 -3.03
H 1.51 -1.37 -4.27
H 3.24 -0.93 -2.55
H 2.58 0.00 -0.35
H 0.90 1.07 1.08
H -1.50 -0.87 0.87
H -0.83 -0.97 3.28
H -1.94 0.90 4.54
H -2.06 1.87 2.98
H -1.51 0.06 -1.58
H -0.86 -0.87 -3.79

SMILES: c1ccc([C@H]2O[C@@H]2[C@@H]2CO2)cc1


28
C12H13NO2
C 1.16 5.12 -0.66
O 0.34 4.24 0.09
C 0.61 2.91 -0.02
C -0.19 2.07 0.75
C 0.00 0.70 0.71
C 0.99 0.13 -0.10
C 1.24 -1.31 -0.21
C 0.56 -2.34 0.31
O -0.53 -2.19 1.13
C -1.38 -3.32 1.16
C -2.25 -3.36 -0.10
C -3.13 -4.52 -0.08
N -3.82 -5.45 -0.02
C 1.78 0.99 -0.86
C 1.61 2.37 -0.83
H 0.80 6.12 -0.45
H 2.20 5.04 -0.37
H 1.07 4.93 -1.73
H -0.95 2.51 1.38
H -0.63 0.06 1.32
H 2.10 -1.60 -0.80
H 0.87 -3.36 0.13
H -1.99 -3.22 2.05
H -0.79 -4.24 1.24
H -2.84 -2.45 -0.15
H -1.62 -3.40 -0.98
H 2.56 0.58 -1.49
H 2.25 3.00 -1.43

SMILES: COc1ccc(/C=C\OCCC#N)cc1


34
C15H16O3
C 2.12 3.09 4.60
O 1.83 1.71 4.50
C 1.16 1.31 3.39
C 0.91 -0.07 3.29
C 0.24 -0.58 2.20
C -0.21 0.26 1.17
C -0.90 -0.29 -0.05
C 0.09 -0.85 -1.09
O 1.08 0.10 -1.41
O 0.68 -1.99 -0.49
C -0.63 -1.21 -2.37
C -1.33 -2.41 -2.45
C -2.04 -2.74 -3.60
C -2.06 -1.86 -4.68
C -1.36 -0.66 -4.60
C -0.66 -0.33 -3.45
C 0.06 1.62 1.28
C 0.74 2.16 2.37
H 1.21 3.68 4.63
H 2.66 3.21 5.54
H 2.75 3.42 3.77
H 1.25 -0.71 4.10
H 0.06 -1.64 2.13
H -1.58 -1.10 0.22
H -1.48 0.49 -0.54
H 1.42 0.44 -0.57
H 1.33 -2.32 -1.11
H -1.31 -3.09 -1.61
H -2.57 -3.67 -3.66
H -2.60 -2.12 -5.58
H -1.37 0.03 -5.44
H -0.11 0.60 -3.39
H -0.28 2.29 0.49
H 0.91 3.22 2.42

SMILES: COc1ccc(CC(O)(O)c2ccccc2)cc1